# Reaction energies, calculated (isolated molecules, 298.15 K, ±0.6 to 1.2 kcal/mol)

reaction,type,reaction enthalpy (kcal/mol),Gibbs energy of reaction (kcal/mol),log10 K
O=C(CC(c1c[nH]nn1)c1cnsn1)c1cccc2conc12 + chlorine (ClCl) ⇌ O=C(CC(c1c[nH]nn1)c1cnsn1)c1cccc2c(Cl)onc12 + hydrogen chloride (Cl),chlorination of the aromatic ring,-26.3,-25.7,18.9
O=C(CC(c1c[nH]nn1)c1cnsn1)c1cccc2conc12 + methanol (CO) ⇌ COC(O)(CC(c1c[nH]nn1)c1cnsn1)c1cccc2conc12,addition of methanol to the carbonyl group,-9.0,4.7,-3.4
CN(C)c1cnccc1CN + nitric acid (O[N+](=O)[O-]) ⇌ CN(C)c1cncc([N+](=O)[O-])c1CN + water (O),nitration of the aromatic ring with nitric acid,-27.9,-25.7,18.8
CN(C)c1cnccc1CN + chlorine (ClCl) ⇌ CN(C)c1cnc(Cl)cc1CN + hydrogen chloride (Cl),chlorination of the aromatic ring,-30.9,-30.5,22.3
NCc1ncccc1C=O + nitric acid (O[N+](=O)[O-]) ⇌ NCc1nccc([N+](=O)[O-])c1C=O + water (O),nitration of the aromatic ring with nitric acid,-22.7,-21.3,15.6
NCc1ncccc1C=O + hydrogen cyanide (C#N) ⇌ N#CC(O)c1cccnc1CN,addition of hydrogen cyanide to the carbonyl group,-15.4,-3.6,2.6
CCc1nc2ccc(Cl)cc2[nH]1 + chlorine (ClCl) ⇌ CCc1nc2cc(Cl)c(Cl)cc2[nH]1 + hydrogen chloride (Cl),chlorination of the aromatic ring,-26.6,-26.1,19.1
CCc1nc2ccc(Cl)cc2[nH]1 + nitric acid (O[N+](=O)[O-]) ⇌ CCc1nc2cc([N+](=O)[O-])c(Cl)cc2[nH]1 + water (O),nitration of the aromatic ring with nitric acid,-23.6,-22.3,16.3
O=CC1CC(O)C(=O)O1 ⇌ O=CC1CC(=O)C(=O)O1 + hydrogen ([H][H]),loss of hydrogen from the alcohol,23.9,15.0,-11.0
O=CC1CC(O)C(=O)O1 + hydrogen ([H][H]) ⇌ O=C1OC(CO)CC1O,hydrogenation of the C=O bond,-22.1,-12.9,9.5
OCc1ccc(-c2ccncc2)cc1 + chlorine (ClCl) ⇌ OCc1ccc(-c2ccnc(Cl)c2)cc1 + hydrogen chloride (Cl),chlorination of the aromatic ring,-30.4,-29.9,21.9
OCc1ccc(-c2ccncc2)cc1 + chlorine (ClCl) ⇌ OCc1ccc(-c2ccncc2)cc1Cl + hydrogen chloride (Cl),chlorination of the aromatic ring,-29.6,-28.6,21.0